Relaxed molecules, calculated positions (bohr). Atoms in the order of the SMILES, hydrogens last

# COC[C@@H]1C=CCC[C@H]1SC

Double bond: C5=C6

Angles: C1–O2–C3 111°, O2–C3–C4 109°, C3–C4–C5 110°, C3–C4–C9 112°, C5–C4–C9 111°, C4–C5–C6 124°, C5–C6–C7 123°, C6–C7–C8 111°, C7–C8–C9 111°, C4–C9–C8 111°, C4–C9–S10 109°, C8–C9–S10 112°, C9–S10–C11 100°

atom x y z
C1 0.885 1.499 -6.350
O2 0.614 1.474 -3.704
C3 -1.854 0.770 -2.989
C4 -2.030 0.752 -0.121
C5 -1.660 3.381 0.908
C6 -0.273 3.937 2.936
C7 1.046 1.966 4.485
C8 0.007 -0.661 3.922
C9 -0.162 -1.099 1.082
S10 -1.133 -4.302 0.328
C11 1.783 -5.940 0.951
H12 -0.421 2.849 -7.220
H13 0.529 -0.373 -7.154
H14 2.814 2.062 -6.767
H15 -3.225 2.129 -3.754
H16 -2.305 -1.100 -3.748
H17 -3.957 0.130 0.334
H18 -2.576 4.891 -0.131
H19 -0.070 5.894 3.500
H20 0.837 2.394 6.492
H21 3.076 2.027 4.094
H22 -1.885 -0.853 4.722
H23 1.189 -2.100 4.801
H24 1.685 -0.799 0.209
H25 1.458 -7.924 0.528
H26 2.340 -5.768 2.921
H27 3.278 -5.230 -0.267

# C=C(C)[C@@H](O)[C@H](O)C=O

Double bonds: C1=C2, C8=O9

Angles: C1–C2–C3 123°, C1–C2–C4 120°, C3–C2–C4 117°, C2–C4–O5 109°, C2–C4–C6 113°, O5–C4–C6 108°, C4–C6–O7 109°, C4–C6–C8 111°, O7–C6–C8 110°, C6–C8–O9 121°

C4 [C@@H]: H15, O5, C6 clockwise seen from C2
C6 [C@H]: H17, O7, C8 anticlockwise seen from C4

atom x y z
C1 -0.658 3.574 1.944
C2 -0.853 2.067 -0.069
C3 -0.603 3.011 -2.726
C4 -1.343 -0.713 0.277
O5 -3.228 -1.477 -1.449
C6 1.033 -2.329 -0.182
O7 0.323 -4.885 -0.272
C8 2.959 -1.921 1.877
O9 3.585 -3.632 3.254
H10 -0.249 5.566 1.742
H11 -0.914 2.855 3.840
H12 -2.331 2.632 -3.775
H13 0.925 2.059 -3.731
H14 -0.229 5.032 -2.746
H15 -1.967 -1.063 2.221
H16 -3.227 -3.297 -1.431
H17 1.872 -1.782 -1.995
H18 1.167 -5.693 1.133
H19 3.738 -0.009 2.089